Tautomeric equilibria (calculated, gas phase, 298.15 K, ±0.018 eV):

| tautomer A | tautomer B | ΔH (A to B) (eV) | ΔG (A to B) (eV) | B at equilibrium (%) |
| --- | --- | --- | --- | --- |
| CC(=O)NCC(=O)CC(=O)N=[N+]=[N-] | CC(=O)NCC(=O)C=C(O)N=[N+]=[N-] | 0.175 | 0.208 | <1 |
| CC(=O)NCC(=O)CC(=O)N=[N+]=[N-] | CC(O)=NCC(O)=CC(=O)N=[N+]=[N-] | 0.444 | 0.479 | <1 |
| CC(=O)NCC(=O)CC(=O)N=[N+]=[N-] | C=C(O)NC=C(O)C=C(O)N=[N+]=[N-] | 1.836 | 1.918 | <1 |
| CC(=O)NCC(=O)CC(=O)N=[N+]=[N-] | C=C(O)N=CC(O)=CC(O)=N[NH+]=[N-] | 3.045 | 3.109 | <1 |
| Cc1oc(C(=O)O)cc1S(C)(=O)=O | C=c1oc(=C(O)O)cc1S(C)(=O)=O | 1.545 | 1.547 | <1 |
| Cc1oc(C(=O)O)cc1S(C)(=O)=O | C=C1OC(C(=O)O)C=C1S(C)(=O)=O | 0.901 | 0.928 | <1 |
| ON=Cc1ncsn1 | ON=C=C1N=CSN1 | 2.144 | 2.103 | <1 |
| ON=Cc1ncsn1 | O=NC=C1N=CSN1 | 1.322 | 1.309 | <1 |
| ON=Cc1ncsn1 | O=NCc1ncsn1 | 0.684 | 0.653 | <1 |
| CSc1cnccc1N | CSc1c[nH]ccc1=N | 0.705 | 0.699 | <1 |
| CC(=S)S(C)(=O)=O | C=C(S)S(C)(=O)=O | 0.006 | 0.023 | 29 |
| NC(=O)C1CCCC1 | N=C(O)C1CCCC1 | 0.499 | 0.534 | <1 |
| NC(=O)C1CCCC1 | NC(O)=C1CCCC1 | 0.944 | 0.957 | <1 |